**Tautomeric equilibria, calculated (isolated molecules, 298.15 K, ±1.7 kJ/mol)**

tautomer A: tautomer B | ΔH (A to B) (kJ/mol) | ΔG (A to B) (kJ/mol) | B at equilibrium (%)
NCc1ccc(C=O)[nH]1: NCC1=NC(=CO)C=C1 | 64.4 | 63.6 | <1
NCc1ccc(C=O)[nH]1: NCC1=NC(C=O)C=C1 | 93.4 | 89.4 | <1